# Conformers (calculated, gas phase, atoms numbered as in the SMILES, hydrogens last, ±0.4 kJ/mol)

## C#CCC(=O)OCC1CCC1

conformer,shape,relative energy (kJ/mol)
1,C2-C3-C4-O5 -114°; C3-C4-O6-C7 -174°; C4-O6-C7-C8 99°; O6-C7-C8-C9 52°,0.0
2,C2-C3-C4-O5 130°; C3-C4-O6-C7 180°; C4-O6-C7-C8 -177°; O6-C7-C8-C9 -53°,0.5
3,C2-C3-C4-O5 116°; C3-C4-O6-C7 177°; C4-O6-C7-C8 -81°; O6-C7-C8-C9 -169°,1.0
4,C2-C3-C4-O5 -3°; C3-C4-O6-C7 178°; C4-O6-C7-C8 -83°; O6-C7-C8-C9 -66°,1.5
5,C2-C3-C4-O5 -1°; C3-C4-O6-C7 -180°; C4-O6-C7-C8 179°; O6-C7-C8-C9 -69°,1.6

## C#CCC(=O)OCCO

conformer,shape,relative energy (kJ/mol)
1,C2-C3-C4-O5 -116°; C3-C4-O6-C7 -170°; C4-O6-C7-C8 83°; O6-C7-C8-O9 59°; C7-C8-O9-H17 -59°,0.0
2,C2-C3-C4-O5 -135°; C3-C4-O6-C7 -177°; C4-O6-C7-C8 173°; O6-C7-C8-O9 -61°; C7-C8-O9-H17 56°,0.0
3,C2-C3-C4-O5 1°; C3-C4-O6-C7 -175°; C4-O6-C7-C8 -73°; O6-C7-C8-O9 93°; C7-C8-O9-H17 -45°; hydrogen bond O9-H···O5 1.93 Å,1.6
4,C2-C3-C4-O5 129°; C3-C4-O6-C7 176°; C4-O6-C7-C8 74°; O6-C7-C8-O9 -92°; C7-C8-O9-H17 43°; hydrogen bond O9-H···O5 1.93 Å,2.2
5,C2-C3-C4-O5 -1°; C3-C4-O6-C7 180°; C4-O6-C7-C8 179°; O6-C7-C8-O9 64°; C7-C8-O9-H17 -59°,2.6

## C#CCC(=O)OCN

conformer,shape,relative energy (kJ/mol)
1,C2-C3-C4-O5 -129°; C3-C4-O6-C7 -180°; C4-O6-C7-N8 178°; O6-C7-N8-H14 -61°,0.0
2,C2-C3-C4-O5 0°; C3-C4-O6-C7 -180°; C4-O6-C7-N8 -180°; O6-C7-N8-H14 -61°,0.2
3,C2-C3-C4-O5 -178°; C3-C4-O6-C7 180°; C4-O6-C7-N8 -180°; O6-C7-N8-H14 -61°,0.7
4,C2-C3-C4-O5 -12°; C3-C4-O6-C7 176°; C4-O6-C7-N8 -71°; O6-C7-N8-H14 96°,5.2

## C#CCC(=O)OCO

conformer,shape,relative energy (kJ/mol)
1,C2-C3-C4-O5 -4°; C3-C4-O6-C7 -180°; C4-O6-C7-O8 -68°; O6-C7-O8-H14 74°; hydrogen bond O8-H···O5 2.23 Å,0.0
2,C2-C3-C4-O5 -118°; C3-C4-O6-C7 -179°; C4-O6-C7-O8 -68°; O6-C7-O8-H14 74°; hydrogen bond O8-H···O5 2.22 Å,0.8
3,C2-C3-C4-O5 -124°; C3-C4-O6-C7 178°; C4-O6-C7-O8 67°; O6-C7-O8-H14 -74°; hydrogen bond O8-H···O5 2.22 Å,2.2
4,C2-C3-C4-O5 -116°; C3-C4-O6-C7 -178°; C4-O6-C7-O8 -178°; O6-C7-O8-H14 -68°,15.1
5,C2-C3-C4-O5 3°; C3-C4-O6-C7 -180°; C4-O6-C7-O8 178°; O6-C7-O8-H14 70°,15.4

## C#CCC(=O)OCOC

conformer,shape,relative energy (kJ/mol)
1,C2-C3-C4-O5 131°; C3-C4-O6-C7 179°; C4-O6-C7-O8 -175°; O6-C7-O8-C9 70°,0.0
2,C2-C3-C4-O5 -120°; C3-C4-O6-C7 -178°; C4-O6-C7-O8 180°; O6-C7-O8-C9 -70°,0.0
3,C2-C3-C4-O5 -1°; C3-C4-O6-C7 180°; C4-O6-C7-O8 180°; O6-C7-O8-C9 -71°,1.0

## C#CCC(=O)OCOC(C)=O

conformer,shape,relative energy (kJ/mol)
1,C2-C3-C4-O5 -2°; C3-C4-O6-C7 178°; C4-O6-C7-O8 -83°; O6-C7-O8-C9 -82°; C7-O8-C9-C10 178°,0.0
2,C2-C3-C4-O5 -118°; C3-C4-O6-C7 -176°; C4-O6-C7-O8 80°; O6-C7-O8-C9 82°; C7-O8-C9-C10 -177°,0.8
3,C2-C3-C4-O5 -118°; C3-C4-O6-C7 180°; C4-O6-C7-O8 -82°; O6-C7-O8-C9 -83°; C7-O8-C9-C10 178°,1.5
4,C2-C3-C4-O5 1°; C3-C4-O6-C7 -178°; C4-O6-C7-O8 81°; O6-C7-O8-C9 -178°; C7-O8-C9-C10 178°,3.9